Computed conformers of O=C[C@@H](/C=C\CF)CF (gas phase, atoms numbered as in the SMILES, hydrogens last, ±0.1 kcal/mol)

conformer: shape | ΔE (kcal/mol)
- 1: O1-C2-C3-C4 -118°; C2-C3-C4-C5 -97°; C4-C5-C6-F7 59°; C2-C3-C8-F9 175° | 0.00
- 2: O1-C2-C3-C4 -118°; C2-C3-C4-C5 -90°; C4-C5-C6-F7 24°; C2-C3-C8-F9 177° | 0.31
- 3: O1-C2-C3-C4 -119°; C2-C3-C4-C5 -85°; C4-C5-C6-F7 14°; C2-C3-C8-F9 176° | 0.35
- 4: O1-C2-C3-C4 -116°; C2-C3-C4-C5 -96°; C4-C5-C6-F7 -131°; C2-C3-C8-F9 175° | 0.93
- 5: O1-C2-C3-C4 32°; C2-C3-C4-C5 39°; C4-C5-C6-F7 34°; C2-C3-C8-F9 63° | 1.33